Calculated geometry (isolated molecules, Å, at the energy minimum)

13
C4H7PS
C -0.388 -0.870 -0.701
C 0.243 0.494 -0.992
H -0.707 -0.321 1.663
H -1.454 -0.849 -0.944
S 1.768 -1.234 1.475
C -0.940 2.461 0.363
P -0.284 -1.507 1.028
H 2.021 -2.540 1.606
H 0.173 0.703 -2.061
H -1.414 3.244 0.902
C -0.395 1.582 -0.255
H 0.072 -1.626 -1.339
H 1.306 0.464 -0.745
SMILES: C#CCC[P@@H]S